Proton affinities, computed (gas phase, 298.15 K, ±0.5 kcal/mol):

C=CCSC=CB(O)O

{"ion_formed": "C=CC[SH+]C=CB(O)O", "atom": "S", "proton_affinity_kcal_per_mol": 200.9}
{"ion_formed": "C=CCSC=CB(O)[OH2+]", "atom": "O", "proton_affinity_kcal_per_mol": 188.8}

C=CCSC=CC#CC

{"ion_formed": "C=CC[SH+]C=CC#CC", "atom": "S", "proton_affinity_kcal_per_mol": 202.3}

C=CCSC=CC(C)(C)C

{"ion_formed": "C=CC[SH+]C=CC(C)(C)C", "atom": "S", "proton_affinity_kcal_per_mol": 205.7}

C=CCSC=CC(C)=O

{"ion_formed": "C=CCSC=CC(C)=[OH+]", "atom": "O", "proton_affinity_kcal_per_mol": 216.6}
{"ion_formed": "C=CC[SH+]C=CC(C)=O", "atom": "S", "proton_affinity_kcal_per_mol": 193.5}

C=CCSC=CC(C)C

{"ion_formed": "C=CC[SH+]C=CC(C)C", "atom": "S", "proton_affinity_kcal_per_mol": 204.2}

C=CCSC=CC(F)(F)F

{"ion_formed": "C=CC[SH+]C=CC(F)(F)F", "atom": "S", "proton_affinity_kcal_per_mol": 188.7}